## Effects of one substituent (computed, isolated molecules, 298.15 K, ±1.8 kJ/mol)

### Bond dissociation enthalpy

{"substituent": "bromo", "molecule": "FCCCCBr", "product": "[CH2]CF + [CH2]CBr", "bond_dissociation_enthalpy_kj_per_mol": 370.4}
{"substituent": "mercapto", "molecule": "FCCCCS", "product": "[CH2]CF + [CH2]CS", "bond_dissociation_enthalpy_kj_per_mol": 374.2}
{"substituent": "H", "molecule": "CCCCF", "product": "[CH2]C + [CH2]CF", "bond_dissociation_enthalpy_kj_per_mol": 375.2}
{"substituent": "methylsulfonyl", "molecule": "CS(=O)(=O)CCCCF", "product": "[CH2]CS(C)(=O)=O + [CH2]CF", "bond_dissociation_enthalpy_kj_per_mol": 375.7}
{"substituent": "cyclopropyl", "molecule": "FCCCCC1CC1", "product": "[CH2]CF + [CH2]CC1CC1", "bond_dissociation_enthalpy_kj_per_mol": 375.9}
{"substituent": "aminomethyl", "molecule": "NCCCCCF", "product": "[CH2]CCN + [CH2]CF", "bond_dissociation_enthalpy_kj_per_mol": 375.9}
{"substituent": "isopropyl", "molecule": "CC(C)CCCCF", "product": "[CH2]CC(C)C + [CH2]CF", "bond_dissociation_enthalpy_kj_per_mol": 376.2}
{"substituent": "hydroxymethyl", "molecule": "OCCCCCF", "product": "[CH2]CCO + [CH2]CF", "bond_dissociation_enthalpy_kj_per_mol": 376.3}
{"substituent": "methyl", "molecule": "CCCCCF", "product": "[CH2]CC + [CH2]CF", "bond_dissociation_enthalpy_kj_per_mol": 376.7}
{"substituent": "dimethoxyphosphoryl", "molecule": "COP(=O)(CCCCF)OC", "product": "[CH2]CP(=O)(OC)OC + [CH2]CF", "bond_dissociation_enthalpy_kj_per_mol": 377.2}
{"substituent": "benzyl", "molecule": "FCCCCCc1ccccc1", "product": "[CH2]CF + [CH2]CCc1ccccc1", "bond_dissociation_enthalpy_kj_per_mol": 377.8}
{"substituent": "dimethylamino", "molecule": "CN(C)CCCCF", "product": "[CH2]CN(C)C + [CH2]CF", "bond_dissociation_enthalpy_kj_per_mol": 377.8}
{"substituent": "vinyl", "molecule": "C=CCCCCF", "product": "[CH2]CC=C + [CH2]CF", "bond_dissociation_enthalpy_kj_per_mol": 377.8}
{"substituent": "chloro", "molecule": "FCCCCCl", "product": "[CH2]CF + [CH2]CCl", "bond_dissociation_enthalpy_kj_per_mol": 378.3}
{"substituent": "hydroxy", "molecule": "OCCCCF", "product": "[CH2]CO + [CH2]CF", "bond_dissociation_enthalpy_kj_per_mol": 379.5}
{"substituent": "carbamoyl", "molecule": "NC(=O)CCCCF", "product": "[CH2]CC(N)=O + [CH2]CF", "bond_dissociation_enthalpy_kj_per_mol": 380.8}
{"substituent": "acetoxy", "molecule": "CC(=O)OCCCCF", "product": "[CH2]COC(C)=O + [CH2]CF", "bond_dissociation_enthalpy_kj_per_mol": 383.0}
{"substituent": "fluoro", "molecule": "FCCCCF", "product": "[CH2]CF + [CH2]CF", "bond_dissociation_enthalpy_kj_per_mol": 383.1}
{"substituent": "cyano", "molecule": "N#CCCCCF", "product": "[CH2]CC#N + [CH2]CF", "bond_dissociation_enthalpy_kj_per_mol": 384.3}
{"substituent": "nitro", "molecule": "O=[N+]([O-])CCCCF", "product": "[CH2]C[N+](=O)[O-] + [CH2]CF", "bond_dissociation_enthalpy_kj_per_mol": 384.5}

### Deprotonation enthalpy

{"substituent": "nitro", "molecule": "CC(=O)CCC[N+](=O)[O-]", "product": "CC(=O)CC[CH-][N+](=O)[O-]", "deprotonation_enthalpy_kj_per_mol": 1466.2}
{"substituent": "formyl", "molecule": "CC(=O)CCCC=O", "product": "CC(=O)CC[CH-]C=O", "deprotonation_enthalpy_kj_per_mol": 1495.7}
{"substituent": "acetyl", "molecule": "CC(=O)CCCC(C)=O", "product": "CC(=O)[CH-]CCC(C)=O", "deprotonation_enthalpy_kj_per_mol": 1504.8}
{"substituent": "carboxy", "molecule": "CC(=O)CCCC(=O)O", "product": "CC(=O)CC[CH-]C(=O)O", "deprotonation_enthalpy_kj_per_mol": 1518.3}
{"substituent": "methoxycarbonyl", "molecule": "COC(=O)CCCC(C)=O", "product": "COC(=O)[CH-]CCC(C)=O", "deprotonation_enthalpy_kj_per_mol": 1527.9}
{"substituent": "methylsulfonyl", "molecule": "CC(=O)CCCS(C)(=O)=O", "product": "CC(=O)CC[CH-]S(C)(=O)=O", "deprotonation_enthalpy_kj_per_mol": 1528.3}
{"substituent": "carbamoyl", "molecule": "CC(=O)CCCC(N)=O", "product": "CC(=O)CC[CH-]C(N)=O", "deprotonation_enthalpy_kj_per_mol": 1535.3}
{"substituent": "cyano", "molecule": "CC(=O)CCCC#N", "product": "CC(=O)CC[CH-]C#N", "deprotonation_enthalpy_kj_per_mol": 1549.4}

### Hydrogenation of the C#C bond to C=C with [H][H]

{"substituent": "nitro", "molecule": "CC#CC[N+](=O)[O-]", "product": "CC=CC[N+](=O)[O-]", "reaction_enthalpy_kj_per_mol": -178.2}
{"substituent": "chloro", "molecule": "CC#CCCl", "product": "CC=CCCl", "reaction_enthalpy_kj_per_mol": -173.5}
{"substituent": "bromo", "molecule": "CC#CCBr", "product": "CC=CCBr", "reaction_enthalpy_kj_per_mol": -172.8}
{"substituent": "fluoro", "molecule": "CC#CCF", "product": "CC=CCF", "reaction_enthalpy_kj_per_mol": -172.6}
{"substituent": "methylsulfonyl", "molecule": "CC#CCS(C)(=O)=O", "product": "CC=CCS(C)(=O)=O", "reaction_enthalpy_kj_per_mol": -172.0}
{"substituent": "acetoxy", "molecule": "CC#CCOC(C)=O", "product": "CC=CCOC(C)=O", "reaction_enthalpy_kj_per_mol": -171.9}
{"substituent": "mercapto", "molecule": "CC#CCS", "product": "CC=CCS", "reaction_enthalpy_kj_per_mol": -170.7}
{"substituent": "carboxy", "molecule": "CC#CCC(=O)O", "product": "CC=CCC(=O)O", "reaction_enthalpy_kj_per_mol": -169.5}
{"substituent": "hydroxy", "molecule": "CC#CCO", "product": "CC=CCO", "reaction_enthalpy_kj_per_mol": -169.5}
{"substituent": "methylthio", "molecule": "CC#CCSC", "product": "CC=CCSC", "reaction_enthalpy_kj_per_mol": -169.1}
{"substituent": "phenyl", "molecule": "CC#CCc1ccccc1", "product": "CC=CCc1ccccc1", "reaction_enthalpy_kj_per_mol": -165.9}
{"substituent": "formyl", "molecule": "CC#CCC=O", "product": "CC=CCC=O", "reaction_enthalpy_kj_per_mol": -163.8}
{"substituent": "amino", "molecule": "CC#CCN", "product": "CC=CCN", "reaction_enthalpy_kj_per_mol": -163.6}
{"substituent": "acetyl", "molecule": "CC#CCC(C)=O", "product": "CC=CCC(C)=O", "reaction_enthalpy_kj_per_mol": -162.7}
{"substituent": "vinyl", "molecule": "C=CCC#CC", "product": "C=CCC=CC", "reaction_enthalpy_kj_per_mol": -161.1}
{"substituent": "benzyl", "molecule": "CC#CCCc1ccccc1", "product": "CC=CCCc1ccccc1", "reaction_enthalpy_kj_per_mol": -160.6}
{"substituent": "methyl", "molecule": "CC#CCC", "product": "CC=CCC", "reaction_enthalpy_kj_per_mol": -160.2}
{"substituent": "carbamoyl", "molecule": "CC#CCC(N)=O", "product": "CC=CCC(N)=O", "reaction_enthalpy_kj_per_mol": -159.8}
{"substituent": "aminomethyl", "molecule": "CC#CCCN", "product": "CC=CCCN", "reaction_enthalpy_kj_per_mol": -159.4}
{"substituent": "tert-butyl", "molecule": "CC#CCC(C)(C)C", "product": "CC=CCC(C)(C)C", "reaction_enthalpy_kj_per_mol": -156.3}